# Computed conformers (isolated molecules, atoms numbered as in the SMILES, hydrogens last, from a machine-learned potential, ±0.1 kcal/mol)

## C1CNCS[C@@H](CO[C@@H]2C[C@H]3CN[C@@H]3CN2)C1

conformer: shape, ΔE (kcal/mol)
1: S5-C6-C7-O8 -70°; C6-C7-O8-C9 115°; C7-O8-C9-C10 -163°; O8 on C9 axial; C12 on C11 equatorial; N13 on C14 equatorial, 0.00
2: S5-C6-C7-O8 -50°; C6-C7-O8-C9 -68°; C7-O8-C9-C10 -133°; O8 on C9 axial; C12 on C11 equatorial; N13 on C14 equatorial, 0.77
3: S5-C6-C7-O8 72°; C6-C7-O8-C9 175°; C7-O8-C9-C10 -85°; O8 on C9 axial; C12 on C11 equatorial; N13 on C14 equatorial, 1.41
4: S5-C6-C7-O8 72°; C6-C7-O8-C9 -158°; C7-O8-C9-C10 -73°; O8 on C9 axial; C12 on C11 equatorial; N13 on C14 equatorial, 2.21
5: S5-C6-C7-O8 -166°; C6-C7-O8-C9 -169°; C7-O8-C9-C10 -163°, 2.38

## C1CNCS[C@@H](CO[C@@H]2C[C@H]3CN[C@H]3CN2)C1

1: S5-C6-C7-O8 -173°; C6-C7-O8-C9 -172°; C7-O8-C9-C10 -163°, 0.00
2: S5-C6-C7-O8 -179°; C6-C7-O8-C9 72°; C7-O8-C9-C10 -178°, 1.90
3: S5-C6-C7-O8 70°; C6-C7-O8-C9 179°; C7-O8-C9-C10 -173°, 2.19
4: S5-C6-C7-O8 59°; C6-C7-O8-C9 -168°; C7-O8-C9-C10 -69°, 4.25
5: S5-C6-C7-O8 -171°; C6-C7-O8-C9 84°; C7-O8-C9-C10 -170°, 4.72

## C1CNCS[C@@H](CO[C@H]2C[C@@H]3CN[C@@H]3CN2)C1

1: S5-C6-C7-O8 73°; C6-C7-O8-C9 175°; C7-O8-C9-C10 170°, 0.00
2: S5-C6-C7-O8 -173°; C6-C7-O8-C9 -173°; C7-O8-C9-C10 168°, 0.08
3: S5-C6-C7-O8 -167°; C6-C7-O8-C9 -177°; C7-O8-C9-C10 175°, 0.19
4: S5-C6-C7-O8 -174°; C6-C7-O8-C9 175°; C7-O8-C9-C10 70°, 0.40
5: S5-C6-C7-O8 -66°; C6-C7-O8-C9 141°; C7-O8-C9-C10 159°, 0.73

## FC(F)(F)c1ccc(BCc2ccco2)cc1

1: F1-C2-C5-C6 167°; C7-C8-B9-C10 -176°; C8-B9-C10-C11 11°; B9-C10-C11-C12 -112°, 0.00
2: F1-C2-C5-C6 135°; C7-C8-B9-C10 7°; C8-B9-C10-C11 11°; B9-C10-C11-C12 -114°, 0.01
3: F1-C2-C5-C6 -38°; C7-C8-B9-C10 3°; C8-B9-C10-C11 86°; B9-C10-C11-C12 71°, 0.22
4: F1-C2-C5-C6 -94°; C7-C8-B9-C10 2°; C8-B9-C10-C11 86°; B9-C10-C11-C12 68°, 0.23
5: F1-C2-C5-C6 131°; C7-C8-B9-C10 1°; C8-B9-C10-C11 86°; B9-C10-C11-C12 69°, 0.25

## CP(C)C[P@@](C)Oc1nc[nH]c1Cl

1: C1-P2-C4-P5 178°; P2-C4-P5-C6 -53°; C4-P5-O7-C8 88°; P5-O7-C8-N9 -28°, 0.00
2: C1-P2-C4-P5 178°; P2-C4-P5-C6 81°; C4-P5-O7-C8 90°; P5-O7-C8-N9 -33°, 0.09
3: C1-P2-C4-P5 -90°; P2-C4-P5-C6 -58°; C4-P5-O7-C8 169°; P5-O7-C8-N9 34°, 0.60
4: C1-P2-C4-P5 76°; P2-C4-P5-C6 76°; C4-P5-O7-C8 168°; P5-O7-C8-N9 35°, 0.62

## CP(C)CO/C=C/c1ccc(N)cc1

1: C1-P2-C4-O5 176°; P2-C4-O5-C6 178°; C4-O5-C6-C7 1°; C6-C7-C8-C9 26°; C10-C11-N12-H27 155°, 0.00
2: C1-P2-C4-O5 48°; P2-C4-O5-C6 93°; C4-O5-C6-C7 -174°; C6-C7-C8-C9 -20°; C10-C11-N12-H27 157°, 0.48
3: C1-P2-C4-O5 53°; P2-C4-O5-C6 -95°; C4-O5-C6-C7 171°; C6-C7-C8-C9 -165°; C10-C11-N12-H27 27°, 0.49
4: C1-P2-C4-O5 170°; P2-C4-O5-C6 80°; C4-O5-C6-C7 -4°; C6-C7-C8-C9 154°; C10-C11-N12-H27 28°, 0.49
5: C1-P2-C4-O5 55°; P2-C4-O5-C6 98°; C4-O5-C6-C7 -2°; C6-C7-C8-C9 25°; C10-C11-N12-H27 -157°, 0.54